Computed reaction enthalpies from bond strengths (gas phase, 298.15 K, bond dissociation enthalpies in kJ/mol, ±2 kJ/mol)

O=C(O)Cn1cncn1 + [H][H] -> O=CCn1cncn1 + O: ΔH 18.7 kJ/mol
  broken: C-O in O=C(O)Cn1cncn1 458.1, H-H in [H][H] 435.4
  formed: C-H in O=CCn1cncn1 378.4, O-H in O 496.4

O=C(O)Oc1nnns1 + [H][H] -> O + O=COc1nnns1: ΔH -10.9 kJ/mol
  broken: O-C in O=C(O)Oc1nnns1 477.9, H-H in [H][H] 435.4
  formed: O-H in O 496.4, C-H in O=COc1nnns1 427.8

O=C(O)c1cc[nH]c1 + [H][H] -> O=Cc1cc[nH]c1 + O: ΔH 18.2 kJ/mol
  broken: C-O in O=C(O)c1cc[nH]c1 455.4, H-H in [H][H] 435.4
  formed: C-H in O=Cc1cc[nH]c1 376.2, O-H in O 496.4

O=C(O)c1ccsn1 + [H][H] -> O=CO + c1cnsc1: ΔH -6.7 kJ/mol
  broken: C-C in O=C(O)c1ccsn1 433.8, H-H in [H][H] 435.4
  formed: C-H in O=CO 411.6, C-H in c1cnsc1 464.3